## Computed reaction enthalpies from bond strengths (gas phase, 298.15 K, bond dissociation enthalpies in kcal/mol, ±0.6 kcal/mol)

CN(C)c1ncc(C(N)=O)cn1 + hydrogen bromide (Br) → NBr + CN(C)c1ncc(C=O)cn1; broken N-C in CN(C)c1ncc(C(N)=O)cn1 97.1, Br-H in hydrogen bromide (Br) 87.2; formed N-Br in NBr 52.1, C-H in CN(C)c1ncc(C=O)cn1 90.3; ΔH 184.3 - 142.4 = 41.9 kcal/mol

CN(C)c1ncc(C=O)cn1 + chloromethane (CCl) → acetaldehyde (CC=O) + CN(C)c1ncc(Cl)cn1; broken C-C in CN(C)c1ncc(C=O)cn1 102.9, C-Cl in chloromethane (CCl) 83.6; formed C-C in acetaldehyde (CC=O) 84.4, C-Cl in CN(C)c1ncc(Cl)cn1 98.0; ΔH 186.5 - 182.4 = 4.1 kcal/mol